# Torsional profiles of O=[N+]([O-])c1ccc(C#CCF)cc1 (computed, isolated molecules, the rest relaxed at each angle, atoms numbered as in the SMILES, hydrogens last, ±0.4 kJ/mol)

O1-N2-C4-C5 angle (degrees),torsional energy (kJ/mol)
-150,4
-120,15
-90,23
-60,15
-30,4
0,0
30,4
60,15
90,23
120,15
150,4
180,0